Relaxed molecules, computed positions (Å). Atoms in the order of the SMILES, hydrogens last

## Nc1ccc(/C=C\OCC(=O)O)cc1

atom,x (Å),y (Å),z (Å)
N1,-0.493,1.179,-4.089
C2,-0.095,1.051,-2.760
C3,-1.038,1.017,-1.733
C4,-0.642,0.937,-0.405
C5,0.713,0.888,-0.058
C6,1.200,0.762,1.317
C7,0.565,0.229,2.365
O8,-0.732,-0.222,2.294
C9,-0.957,-1.431,2.994
C10,-0.671,-2.663,2.144
O11,-0.668,-3.764,2.618
O12,-0.458,-2.438,0.843
C13,1.650,0.954,-1.096
C14,1.260,1.030,-2.421
H15,0.173,0.835,-4.759
H16,-1.420,0.837,-4.282
H17,-2.092,1.066,-1.976
H18,-1.394,0.933,0.370
H19,2.211,1.095,1.510
H20,1.030,0.136,3.339
H21,-2.009,-1.458,3.272
H22,-0.353,-1.494,3.899
H23,-0.496,-1.484,0.677
H24,2.706,0.933,-0.856
H25,2.007,1.074,-3.204

## CO/C=C/C=C\S(C)(=O)=O

atom,x (Å),y (Å),z (Å)
C1,-2.866,-0.031,-1.758
O2,-1.870,-0.417,-2.698
C3,-0.604,-0.351,-2.274
C4,-0.167,0.029,-1.057
C5,1.254,0.040,-0.811
C6,1.915,0.360,0.316
S7,1.191,0.853,1.830
C8,1.123,-0.653,2.753
O9,2.126,1.720,2.483
O10,-0.162,1.284,1.618
H11,-3.815,-0.135,-2.269
H12,-2.717,1.002,-1.446
H13,-2.838,-0.682,-0.884
H14,0.083,-0.652,-3.054
H15,-0.837,0.346,-0.276
H16,1.875,-0.246,-1.654
H17,2.994,0.335,0.359
H18,0.466,-1.351,2.242
H19,2.127,-1.055,2.851
H20,0.721,-0.391,3.730

## C=CC(C)=N

atom,x (Å),y (Å),z (Å)
C1,-1.833,0.140,0.320
C2,-0.878,0.723,-0.410
C3,0.538,0.325,-0.406
C4,0.962,-0.821,0.471
N5,1.325,0.993,-1.163
H6,-1.621,-0.688,0.982
H7,-2.855,0.483,0.272
H8,-1.108,1.551,-1.067
H9,0.426,-1.730,0.200
H10,2.029,-1.002,0.371
H11,0.737,-0.608,1.516
H12,2.277,0.636,-1.084

## C=C/C(C)=C/C(=C)C

atom,x (Å),y (Å),z (Å)
C1,1.434,2.572,1.610
C2,0.400,1.758,1.367
C3,0.401,0.645,0.419
C4,1.626,0.442,-0.421
C5,-0.709,-0.120,0.339
C6,-0.949,-1.296,-0.508
C7,-0.057,-2.282,-0.660
C8,-2.302,-1.352,-1.158
H9,2.381,2.463,1.100
H10,1.354,3.367,2.336
H11,-0.523,1.906,1.918
H12,1.436,-0.250,-1.236
H13,2.452,0.048,0.175
H14,1.956,1.393,-0.837
H15,-1.555,0.182,0.951
H16,-0.280,-3.140,-1.281
H17,0.895,-2.266,-0.150
H18,-2.431,-2.273,-1.723
H19,-3.090,-1.294,-0.406
H20,-2.442,-0.506,-1.833